**Calculated electron affinities of radicals (gas phase, 298.15 K, machine-learned potential, ±2 kJ/mol)**

radical: anion | electron affinity (kJ/mol)
- [CH2]S(=O)(=O)c1ccccc1C1CC1: [CH2-]S(=O)(=O)c1ccccc1C1CC1 | 230.1